**Computed isomers (isolated molecules, 298.15 K, from a machine-learned potential, ±1.1 kJ/mol)**

C17H24N2O3S

isomer: relative enthalpy (kJ/mol)
- CC(C)(C)C#CC[C@]12C[C@H](C#N)SCC[C@H]1[C@H]([N+](=O)[O-])CCO2: 10.9
- CC(C)(C)C#CC[C@]12C[C@H](C#N)SCC[C@@H]1[C@H]([N+](=O)[O-])CCO2: 9.9
- CC(C)(C)C#CC[C@]12C[C@H](C#N)SCC[C@H]1[C@@H]([N+](=O)[O-])CCO2: 1.3
- CC(C)(C)C#CC[C@]12C[C@H](C#N)SCC[C@@H]1[C@@H]([N+](=O)[O-])CCO2: 0.0

C6H15N2P

- CN(/C=C/N)CP(C)C: 9.2
- CN(/C=C\N)CP(C)C: 0.0